Distorted molecules: calculated positions (Å) and forces (kcal/mol/Å, ±0.2); atoms in the order of the SMILES, hydrogens last

# C=C[C@@H](C#CC)S/C=C\CCO

Energy above the relaxed shape: 7.9 kcal/mol

26
positions, forces
C 0.067 1.047 3.227 90.3 -5.2 36.2
C -0.908 1.200 2.407 -40.1 12.9 -51.1
C -0.789 1.682 0.979 12.2 31.2 5.0
C 0.577 2.114 0.602 -48.0 -15.5 15.4
C 1.692 2.408 0.304 34.9 4.9 -9.2
C 3.053 2.749 -0.082 4.5 20.8 26.7
S -1.438 0.475 -0.175 3.3 -22.8 -9.9
C -0.228 -0.822 0.050 -25.8 4.2 -42.7
C 0.062 -1.754 -0.876 21.4 2.0 23.0
C -0.532 -1.862 -2.216 -4.3 9.0 -27.1
C -1.623 -2.929 -2.222 11.8 -15.7 -25.8
O -2.694 -2.622 -1.413 -15.7 11.0 29.2
H -0.069 0.656 4.220 -4.1 -0.2 4.2
H 1.136 1.270 2.950 -30.5 -3.7 4.6
H -1.900 0.950 2.704 -15.3 -2.8 2.2
H -1.463 2.561 0.830 7.7 -15.4 3.6
H 3.726 2.821 0.800 -11.6 -1.8 -12.3
H 3.473 2.060 -0.764 7.3 -21.6 -14.5
H 3.067 3.710 -0.581 -0.1 6.8 -0.4
H 0.238 -0.823 0.978 17.1 -0.1 36.0
H 0.811 -2.510 -0.580 -10.7 8.9 -4.0
H -0.962 -0.874 -2.518 3.8 -18.3 5.1
H 0.218 -2.135 -2.994 -7.6 3.1 14.5
H -1.223 -3.929 -1.973 4.6 8.2 0.9
H -2.029 -3.026 -3.229 0.4 1.7 -1.8
H -2.349 -2.430 -0.526 -5.4 -1.5 -7.9

# C=C[C@@H](Cl)S/C=C\Cl

Energy above the relaxed shape: 58.2 kcal/mol

14
positions, forces
C -1.979 0.948 -0.689 0.4 0.5 -0.2
C -1.590 -0.163 -0.070 0.4 0.3 -0.5
C -0.665 -1.206 -0.610 -1.3 -6.2 2.2
Cl -0.190 -0.903 -2.306 0.4 0.7 -0.4
S 0.769 -1.458 0.463 -30.1 -24.7 -16.3
C 1.429 0.153 0.439 -202.6 -66.1 -144.0
C 2.352 0.228 1.183 242.5 230.1 115.5
Cl 3.277 -0.556 2.244 19.8 -55.1 37.3
H -2.643 1.641 -0.194 -0.1 -0.1 0.0
H -1.654 1.183 -1.692 -0.2 -0.1 0.3
H -1.929 -0.376 0.937 0.0 -0.2 0.1
H -1.153 -2.179 -0.609 -1.3 0.6 -1.0
H 0.960 0.868 -0.223 7.9 3.2 5.2
H 2.890 1.521 1.138 -35.8 -82.9 1.8

# COCCOC[C@@H]1CO1

Energy above the relaxed shape: 112.4 kcal/mol

21
positions, forces
C 0.537 0.403 -3.817 102.0 -142.3 -34.9
O -0.035 -0.094 -2.618 12.5 9.1 -31.0
C 0.107 0.829 -1.643 11.0 98.9 53.8
C -0.250 0.399 -0.287 -113.9 -68.2 55.0
O 0.582 -0.623 0.306 13.9 50.3 -55.2
C 0.088 -1.206 1.455 57.5 -73.1 -46.6
C 0.199 -0.355 2.587 -47.0 74.5 41.3
C -0.478 -0.562 3.819 -138.4 -134.8 -283.6
O -1.117 0.596 2.754 66.9 -76.7 34.8
H 0.458 -0.533 -4.583 -4.6 59.2 36.2
H 1.749 0.642 -3.920 -57.8 -22.2 32.6
H 0.215 1.268 -4.183 -58.6 79.0 -29.2
H 1.157 1.094 -1.414 3.4 10.3 -29.3
H -0.554 1.904 -1.748 39.9 -64.4 -6.9
H -1.329 -0.299 -0.507 51.0 54.8 24.1
H -0.409 1.258 0.516 2.6 -37.3 -47.1
H -0.866 -1.654 1.264 -22.0 0.1 8.1
H 0.852 -2.071 1.432 -28.0 18.1 27.9
H 0.994 0.325 2.682 30.0 9.9 -11.9
H -0.363 -0.159 4.601 51.5 121.8 243.7
H -1.217 -1.440 3.723 27.8 32.9 18.3

# C=CC(=S)Cc1cccs1

Energy above the relaxed shape: 173.9 kcal/mol

18
positions, forces
C 1.888 -1.635 0.490 -536.3 229.3 -257.8
C 1.526 -1.387 -0.982 142.4 -46.9 113.7
C 0.207 -1.161 -1.465 46.9 17.5 29.3
S 0.247 -0.868 -2.979 -22.5 17.1 -131.1
C -0.976 -0.883 -0.679 -9.0 -152.9 38.1
C -0.811 0.330 0.076 -60.4 -54.1 87.5
C -0.557 1.512 -0.351 -21.2 141.7 80.0
C -0.805 2.710 0.618 1.9 -231.1 88.3
C -1.001 2.057 1.919 -35.0 25.7 -44.6
S -1.361 0.336 1.875 38.6 29.1 -61.4
H 2.603 -1.966 0.663 465.0 -203.4 126.6
H 0.950 -1.541 1.061 28.1 -6.0 11.6
H 2.579 -1.456 -1.807 -88.4 5.3 57.6
H -0.817 -1.982 0.126 -25.4 72.5 -38.9
H -1.869 -1.200 -1.341 23.2 32.1 32.8
H -0.338 1.855 -1.256 23.8 9.5 -93.3
H -0.729 3.681 0.501 13.2 102.8 -21.0
H -1.359 2.437 2.892 14.9 11.8 -17.2

# C=C(/C=C\COC)C(N)=O

Energy above the relaxed shape: 13.1 kcal/mol

21
positions, forces
C 1.024 -1.543 2.549 55.9 -67.4 -10.4
C 0.284 -1.112 1.522 4.1 -5.0 -1.5
C -0.670 0.006 1.691 0.1 -0.9 2.4
C -0.787 1.088 0.914 0.4 0.9 -1.0
C 0.043 1.384 -0.290 -0.6 0.4 0.4
O -0.805 1.335 -1.425 0.3 0.0 0.3
C -0.089 1.617 -2.609 0.3 0.4 -0.1
C 0.413 -1.882 0.231 0.8 -1.2 -1.0
N -0.556 -1.666 -0.694 0.2 0.3 0.4
O 1.303 -2.696 0.059 -0.7 0.1 -1.2
H 1.841 -2.535 2.380 -62.7 75.5 11.4
H 0.959 -1.071 3.520 2.3 -2.3 0.8
H -1.311 -0.060 2.562 0.0 0.1 -0.2
H -1.539 1.827 1.162 0.0 -0.1 0.0
H 0.483 2.385 -0.205 -0.2 -0.1 -0.1
H 0.865 0.669 -0.395 0.2 -0.2 -0.1
H 0.370 2.609 -2.560 -0.1 -0.3 -0.1
H 0.696 0.875 -2.780 0.0 0.0 0.1
H -0.798 1.592 -3.430 -0.1 -0.2 -0.2
H -0.436 -2.127 -1.578 0.0 0.0 -0.1
H -1.158 -0.863 -0.653 -0.1 0.0 0.0

# C=C[C@@H](O/C=C\N)[Si](C)(C)C

Energy above the relaxed shape: 125.3 kcal/mol

28
positions, forces
C 1.279 1.230 -2.306 -160.7 -130.6 33.1
C 0.200 0.304 -2.074 135.3 44.1 57.0
C 0.184 -0.514 -0.651 -105.9 10.2 -82.4
O 1.074 -0.134 0.304 15.8 2.5 -6.7
C 2.232 -0.791 0.087 -22.5 -23.1 -146.1
C 3.075 -0.904 1.002 197.2 -96.2 102.1
N 3.021 -0.509 2.322 -238.9 296.5 -301.9
Si -1.481 0.144 0.122 -10.8 9.0 -36.5
C -1.855 -0.747 1.591 79.3 -86.0 25.7
C -1.279 1.956 0.609 50.5 -36.3 -107.1
C -2.942 -0.228 -1.110 27.2 10.3 4.9
H 1.424 1.616 -3.194 15.9 46.7 -96.7
H 1.844 1.411 -1.527 68.6 28.3 83.5
H -0.319 -0.073 -2.890 -30.8 -14.3 -25.6
H 0.186 -1.630 -1.023 3.9 41.9 29.7
H 2.459 -1.265 -0.986 -17.8 33.0 57.9
H 4.122 -1.568 0.877 -69.0 42.2 -9.8
H 3.310 -0.986 2.918 121.3 -222.7 276.7
H 1.982 -0.021 2.319 81.8 -40.4 36.1
H -1.811 -1.833 1.318 -7.0 10.7 -1.7
H -2.704 -0.674 2.139 -63.7 18.2 32.0
H -1.008 -0.770 2.330 -12.6 13.2 -12.1
H -1.176 2.303 -0.526 -4.4 9.9 58.9
H -2.137 2.245 1.078 -51.4 27.4 23.6
H -0.382 2.141 1.179 4.3 3.4 -0.7
H -2.870 -1.326 -1.383 -11.9 31.9 4.9
H -2.875 0.439 -1.979 7.3 -12.7 -5.4
H -3.888 0.111 -0.681 -1.3 -17.2 6.8

# C=C[C@@H](N/C=C/COC)c1cccs1

Energy above the relaxed shape: 89.1 kcal/mol

29
positions, forces
C 1.469 3.449 1.137 -70.6 114.6 110.5
C 1.561 2.451 0.430 128.2 -134.2 -171.6
C 0.733 1.298 0.107 -61.4 -38.7 4.3
N 1.429 0.046 0.384 39.5 -20.6 27.2
C 0.966 -1.212 0.006 33.1 10.2 8.1
C -0.060 -1.415 -0.799 -45.3 -64.1 -1.7
C -0.518 -2.960 -1.085 -69.3 114.5 4.7
O -0.511 -3.210 -2.464 -212.4 -23.0 108.3
C 0.611 -3.152 -2.895 302.2 31.3 -61.9
C -0.556 1.389 0.951 42.7 -34.3 -16.9
C -1.795 1.725 0.665 -46.7 49.6 -65.2
C -2.763 1.717 1.709 -45.8 38.1 -73.2
C -2.184 1.184 2.751 -8.1 -43.0 132.4
S -0.544 0.725 2.478 1.4 -7.4 53.2
H 0.587 3.592 1.767 2.6 0.6 -2.2
H 2.120 4.257 1.125 32.0 22.6 1.5
H 2.581 2.330 -0.248 -53.4 12.2 37.4
H 0.399 1.217 -0.999 17.3 13.3 35.6
H 2.150 -0.068 1.135 -27.8 26.2 -25.1
H 1.634 -2.042 0.357 -17.7 19.2 -9.2
H -0.776 -0.615 -0.978 4.0 -6.6 -8.1
H -1.621 -2.988 -0.832 33.1 -8.2 4.8
H 0.103 -3.543 -0.469 18.1 -32.0 6.8
H 0.667 -3.459 -3.873 -1.4 -10.0 -62.0
H 1.422 -3.927 -2.427 -31.9 36.3 -5.3
H 1.154 -2.049 -2.870 -24.6 -54.1 3.4
H -2.022 2.070 -0.337 -4.3 3.8 -0.5
H -3.803 2.166 1.521 40.3 -24.5 18.2
H -2.657 0.993 3.810 26.1 8.5 -53.3

# C=CCS/C=C/N

Energy above the relaxed shape: 9.1 kcal/mol

16
positions, forces
C 0.516 1.951 -1.478 45.9 -18.0 7.1
C 1.456 0.966 -1.352 -99.7 -5.7 -29.8
C 1.038 -0.494 -1.550 47.9 28.6 50.0
S 1.242 -1.352 0.095 -2.5 -2.4 -13.2
C 0.018 -0.558 1.052 -17.2 -31.6 -4.6
C -1.105 -1.230 1.414 32.6 38.1 -1.0
N -2.113 -0.712 2.177 14.8 74.8 21.3
H 0.805 2.982 -1.383 1.7 6.0 3.3
H -0.509 1.773 -1.698 -12.9 -8.7 -3.7
H 2.437 1.194 -1.132 44.8 6.6 10.0
H 1.753 -1.004 -2.160 6.5 -8.7 -13.9
H 0.051 -0.618 -1.877 -29.9 -1.2 -12.6
H 0.225 0.430 1.355 0.7 22.9 10.5
H -1.265 -2.191 1.035 -5.0 -31.3 -9.4
H -1.870 0.147 2.755 -6.9 -37.0 -31.7
H -2.618 -1.316 2.745 -20.8 -32.4 17.6